Calculated reaction enthalpies from bond strengths (isolated molecules, 298.15 K, bond dissociation enthalpies in kcal/mol, ±0.6 kcal/mol)

CC(=O)Nc1cc2ccc(F)cc2o1 + Cl -> CCl + O=CNc1cc2ccc(F)cc2o1; broken C-C in CC(=O)Nc1cc2ccc(F)cc2o1 89.8, Cl-H in Cl 103.0; formed C-Cl in CCl 83.6, C-H in O=CNc1cc2ccc(F)cc2o1 95.3; ΔH 192.8 - 178.9 = 13.9 kcal/mol